## Enthalpies of homolysis, calculated (gas phase, 298.15 K, from a machine-learned potential, ±2 kJ/mol)

### FC(F)(F)OC1CCC(Oc2ccccc2)C1

bond  radicals formed                                      enthalpy of homolysis (kJ/mol)
C-F   fluorine atom, [F] + F[C](F)OC1CCC(Oc2ccccc2)C1      535.6
C-H   FC(F)(F)OC1CCC(Oc2cc[c]cc2)C1 + hydrogen atom, [H]   476.0
C-H   FC(F)(F)OC1CCC(Oc2c[c]ccc2)C1 + hydrogen atom, [H]   470.7
C-H   FC(F)(F)OC1CCC(Oc2[c]cccc2)C1 + hydrogen atom, [H]   470.0
C-O   F[C](F)F + [O]C1CCC(Oc2ccccc2)C1                     438.7
C-O   [O]C1CCC(OC(F)(F)F)C1 + phenyl radical, [c]1ccccc1   427.7
C-H   FC(F)(F)OC1[CH]C(Oc2ccccc2)CC1 + hydrogen atom, [H]  416.6
C-H   FC(F)(F)OC1C[CH]C(Oc2ccccc2)C1 + hydrogen atom, [H]  412.7
C-H   FC(F)(F)OC1[CH]CC(Oc2ccccc2)C1 + hydrogen atom, [H]  412.0
C-O   [O]C(F)(F)F + [CH]1CCC(Oc2ccccc2)C1                  411.3
C-H   FC(F)(F)O[C]1CCC(Oc2ccccc2)C1 + hydrogen atom, [H]   410.2
C-H   FC(F)(F)OC1CC[C](Oc2ccccc2)C1 + hydrogen atom, [H]   402.9
C-O   FC(F)(F)OC1C[CH]CC1 + phenoxy radical, [O]c1ccccc1   278.1

### FC1CCC(C2CC2)C1

bond  radicals formed                          enthalpy of homolysis (kJ/mol)
C-F   fluorine atom, [F] + [CH]1CCC(C2CC2)C1   472.1
C-H   FC1CCC(C2[CH]C2)C1 + hydrogen atom, [H]  454.9
C-H   FC1CCC([C]2CC2)C1 + hydrogen atom, [H]   443.8
C-H   F[C]1CCC(C2CC2)C1 + hydrogen atom, [H]   412.5
C-H   FC1[CH]CC(C2CC2)C1 + hydrogen atom, [H]  411.3
C-H   FC1[CH]C(C2CC2)CC1 + hydrogen atom, [H]  410.2
C-H   FC1C[CH]C(C2CC2)C1 + hydrogen atom, [H]  404.5
C-C   FC1C[CH]CC1 + [CH]1CC1                   398.6
C-H   FC1CC[C](C2CC2)C1 + hydrogen atom, [H]   391.1

### FC1CCC(Cc2ccccc2)C1

bond  radicals formed                               enthalpy of homolysis (kJ/mol)
C-H   FC1CCC(Cc2cc[c]cc2)C1 + hydrogen atom, [H]    472.4
C-F   fluorine atom, [F] + [CH]1CCC(Cc2ccccc2)C1    471.8
C-H   FC1CCC(Cc2c[c]ccc2)C1 + hydrogen atom, [H]    470.6
C-H   FC1CCC(Cc2[c]cccc2)C1 + hydrogen atom, [H]    470.4
C-C   [CH2]C1CCC(F)C1 + phenyl radical, [c]1ccccc1  430.8
C-H   F[C]1CCC(Cc2ccccc2)C1 + hydrogen atom, [H]    411.9
C-H   FC1[CH]C(Cc2ccccc2)CC1 + hydrogen atom, [H]   409.2
C-H   FC1[CH]CC(Cc2ccccc2)C1 + hydrogen atom, [H]   407.7
C-H   FC1C[CH]C(Cc2ccccc2)C1 + hydrogen atom, [H]   406.7
C-H   FC1CC[C](Cc2ccccc2)C1 + hydrogen atom, [H]    399.9
C-H   FC1CCC([CH]c2ccccc2)C1 + hydrogen atom, [H]   369.2
C-C   FC1C[CH]CC1 + benzyl radical, [CH2]c1ccccc1   312.9

### FCC1CCC(CCl)C1

bond  radicals formed                         enthalpy of homolysis (kJ/mol)
C-F   fluorine atom, [F] + [CH2]C1CCC(CCl)C1  473.2
C-H   F[CH]C1CCC(CCl)C1 + hydrogen atom, [H]  416.5
C-H   FCC1CCC([CH]Cl)C1 + hydrogen atom, [H]  409.0
C-H   FCC1[CH]C(CCl)CC1 + hydrogen atom, [H]  408.3
C-H   FCC1C[CH]C(CCl)C1 + hydrogen atom, [H]  406.8
C-H   FCC1[CH]CC(CCl)C1 + hydrogen atom, [H]  405.5
C-H   FC[C]1CCC(CCl)C1 + hydrogen atom, [H]   400.1
C-H   FCC1CC[C](CCl)C1 + hydrogen atom, [H]   390.7
C-C   [CH2]F + ClCC1C[CH]CC1                  371.9
C-C   FCC1C[CH]CC1 + [CH2]Cl                  359.5
C-Cl  [CH2]C1CCC(CF)C1 + chlorine atom, [Cl]  356.2

### fluoromethylcyclopentane, FCC1CCCC1

bond  radicals formed                    enthalpy of homolysis (kJ/mol)
C-F   fluorine atom, [F] + [CH2]C1CCCC1  472.3
C-H   F[CH]C1CCCC1 + hydrogen atom, [H]  416.5
C-H   FCC1[CH]CCC1 + hydrogen atom, [H]  404.0
C-H   FCC1C[CH]CC1 + hydrogen atom, [H]  402.4
C-H   FC[C]1CCCC1 + hydrogen atom, [H]   397.8
C-C   [CH2]F + [CH]1CCCC1                370.0

### Fc1ccc(C2CCC(Br)C2)cc1

bond  radicals formed                                 enthalpy of homolysis (kJ/mol)
C-F   fluorine atom, [F] + BrC1CCC(c2cc[c]cc2)C1      530.1
C-H   Fc1[c]cc(C2CCC(Br)C2)cc1 + hydrogen atom, [H]   481.5
C-H   Fc1c[c]c(C2CCC(Br)C2)cc1 + hydrogen atom, [H]   470.2
C-C   Fc1cc[c]cc1 + BrC1C[CH]CC1                      419.8
C-H   Fc1ccc(C2[CH]CC(Br)C2)cc1 + hydrogen atom, [H]  405.0
C-H   Fc1ccc(C2CC[C](Br)C2)cc1 + hydrogen atom, [H]   402.1
C-H   Fc1ccc(C2C[CH]C(Br)C2)cc1 + hydrogen atom, [H]  392.3
C-H   Fc1ccc(C2[CH]C(Br)CC2)cc1 + hydrogen atom, [H]  389.1
C-H   Fc1ccc([C]2CCC(Br)C2)cc1 + hydrogen atom, [H]   350.6
C-Br  Fc1ccc(C2C[CH]CC2)cc1 + bromine atom, [Br]      289.5

### Fc1ccc(C2CCC(C3CC3)C2)cc1

bond  radicals formed                                    enthalpy of homolysis (kJ/mol)
C-F   fluorine atom, [F] + [c]1ccc(C2CCC(C3CC3)C2)cc1    530.0
C-H   Fc1[c]cc(C2CCC(C3CC3)C2)cc1 + hydrogen atom, [H]   480.5
C-H   Fc1c[c]c(C2CCC(C3CC3)C2)cc1 + hydrogen atom, [H]   470.2
C-H   Fc1ccc(C2CCC(C3[CH]C3)C2)cc1 + hydrogen atom, [H]  455.1
C-H   Fc1ccc(C2CCC([C]3CC3)C2)cc1 + hydrogen atom, [H]   444.1
C-C   Fc1cc[c]cc1 + [CH]1CCC(C2CC2)C1                    419.6
C-H   Fc1ccc(C2C[CH]C(C3CC3)C2)cc1 + hydrogen atom, [H]  405.7
C-H   Fc1ccc(C2[CH]C(C3CC3)CC2)cc1 + hydrogen atom, [H]  405.3
C-H   Fc1ccc(C2[CH]CC(C3CC3)C2)cc1 + hydrogen atom, [H]  404.2
C-C   Fc1ccc(C2C[CH]CC2)cc1 + [CH]1CC1                   398.1
C-H   Fc1ccc(C2CC[C](C3CC3)C2)cc1 + hydrogen atom, [H]   393.4
C-H   Fc1ccc([C]2CCC(C3CC3)C2)cc1 + hydrogen atom, [H]   348.5

### N#CC1CCC(Br)C1

bond  radicals formed                         enthalpy of homolysis (kJ/mol)
C-C   [C]#N + BrC1C[CH]CC1                    491.0
C-H   N#CC1[CH]CC(Br)C1 + hydrogen atom, [H]  411.1
C-H   N#CC1CC[C](Br)C1 + hydrogen atom, [H]   404.5
C-H   N#CC1[CH]C(Br)CC1 + hydrogen atom, [H]  401.6
C-H   N#CC1C[CH]C(Br)C1 + hydrogen atom, [H]  394.7
C-H   N#C[C]1CCC(Br)C1 + hydrogen atom, [H]   371.3
C-Br  N#CC1C[CH]CC1 + bromine atom, [Br]      287.1